Acidities (calculated, isolated molecules, 298.15 K, from a machine-learned potential, ±0.5 kcal/mol)

OCc1ccc(Cl)[nH]1:

ion formed	atom	deprotonation enthalpy (kcal/mol)
OCc1ccc(Cl)[n-]1	N	340.7
[O-]Cc1ccc(Cl)[nH]1	O	360.4

C=CCC(C)(C)C(=O)O:

ion formed	atom	deprotonation enthalpy (kcal/mol)
C=CCC(C)(C)C(=O)[O-]	O	341.5

CSC1CC(=O)OC1=O:

ion formed	atom	deprotonation enthalpy (kcal/mol)
CS[C-]1CC(=O)OC1=O	C	340.0
CSC1[CH-]C(=O)OC1=O	C	342.5

CC(=O)Nc1cc(C=O)ccn1:

ion formed	atom	deprotonation enthalpy (kcal/mol)
CC(=O)[N-]c1cc(C=O)ccn1	N	343.4
[CH2-]C(=O)Nc1cc(C=O)ccn1	C	358.1